Calculated tautomeric equilibria (gas phase, 298.15 K, ±0.4 kcal/mol)

| tautomer A | tautomer B | ΔH (A to B) (kcal/mol) | ΔG (A to B) (kcal/mol) |
| --- | --- | --- | --- |
| O=C1C=CC(CO)=NC1 | OCc1ccc(O)cn1 | -16.0 | -15.7 |
| O=c1ccc(CO)c[nH]1 | OCc1ccc(O)nc1 | -0.6 | -0.6 |